Calculated electron affinities of radicals (gas phase, 298.15 K, ±0.5 kcal/mol):

{"radical": "[CH2]C(=O)OOCC1CCC1", "anion": "[CH2-]C(=O)OOCC1CCC1", "electron_affinity_kcal_per_mol": 47.4}